## Computed bond strengths (isolated molecules, 298.15 K, from a machine-learned potential, ±2 kJ/mol)

### NCN1CCC([N+](=O)[O-])CC1=O

bond  radicals formed                                       bond dissociation enthalpy (kJ/mol)
C-N   NCN1CC[CH]CC1=O + O=[N+][O-]                          252.9
C-N   amino radical, [NH2] + [CH2]N1CCC([N+](=O)[O-])CC1=O  344.5
C-H   NCN1[CH]CC([N+](=O)[O-])CC1=O + hydrogen atom, [H]    374.4
C-N   [CH2]N + O=C1CC([N+](=O)[O-])CC[N]1                   378.0
C-H   N[CH]N1CCC([N+](=O)[O-])CC1=O + hydrogen atom, [H]    382.3
C-H   NCN1CC[C]([N+](=O)[O-])CC1=O + hydrogen atom, [H]     391.0
C-H   NCN1CCC([N+](=O)[O-])[CH]C1=O + hydrogen atom, [H]    400.5
C-H   NCN1C[CH]C([N+](=O)[O-])CC1=O + hydrogen atom, [H]    415.6
N-H   [NH]CN1CCC([N+](=O)[O-])CC1=O + hydrogen atom, [H]    424.3

### NCN1CCC(c2ccccc2)CC1=O

bond  radicals formed                                   bond dissociation enthalpy (kJ/mol)
C-N   amino radical, [NH2] + [CH2]N1CCC(c2ccccc2)CC1=O  344.1
C-H   NCN1CC[C](c2ccccc2)CC1=O + hydrogen atom, [H]     366.0
C-N   [CH2]N + O=C1CC(c2ccccc2)CC[N]1                   373.5
C-H   NCN1[CH]CC(c2ccccc2)CC1=O + hydrogen atom, [H]    377.1
C-H   NCN1CCC(c2ccccc2)[CH]C1=O + hydrogen atom, [H]    391.6
C-H   N[CH]N1CCC(c2ccccc2)CC1=O + hydrogen atom, [H]    392.8
C-H   NCN1C[CH]C(c2ccccc2)CC1=O + hydrogen atom, [H]    416.2
N-H   [NH]CN1CCC(c2ccccc2)CC1=O + hydrogen atom, [H]    424.7
C-C   NCN1CC[CH]CC1=O + phenyl radical, [c]1ccccc1      425.4
C-H   NCN1CCC(c2[c]cccc2)CC1=O + hydrogen atom, [H]     468.3
C-H   NCN1CCC(c2c[c]ccc2)CC1=O + hydrogen atom, [H]     471.0
C-H   NCN1CCC(c2cc[c]cc2)CC1=O + hydrogen atom, [H]     472.8